# Geometry of Cc1cncn1C(=O)c1cc(S(N)(=O)=O)cs1, C9H9N3O3S2 (computed, isolated molecules, Å, at the energy minimum)

Rotational constants (GHz): 0.749, 0.220, 0.184

26
Cc1cncn1C(=O)c1cc(S(N)(=O)=O)cs1
C -1.849 1.088 -3.582
C -0.983 0.013 -3.032
C -0.777 -1.265 -3.450
N 0.107 -1.940 -2.621
C 0.418 -1.091 -1.692
N -0.218 0.130 -1.868
C -0.022 1.302 -1.123
O -0.183 2.398 -1.607
C 0.371 1.123 0.286
C 0.128 0.086 1.149
C 0.601 0.378 2.452
S 0.433 -0.698 3.820
N 1.452 -1.930 3.454
O -0.883 -1.244 3.783
O 0.941 0.002 4.954
C 1.176 1.616 2.554
S 1.138 2.449 1.073
H -2.434 0.674 -4.400
H -2.534 1.474 -2.827
H -1.264 1.927 -3.949
H -1.219 -1.747 -4.304
H 1.121 -1.253 -0.895
H -0.392 -0.822 0.885
H 0.974 -2.819 3.496
H 2.297 -1.905 4.004
H 1.602 2.055 3.440